## Vibrations of CCC/N=C\Br, C4H8BrN, computed (isolated molecules, harmonic)

Frequencies (harmonic, cm-1): 47, 90, 208, 217, 248, 364, 458, 528, 680, 761, 842, 904, 910, 1002, 1068, 1138, 1184, 1278, 1282, 1327, 1332, 1396, 1420, 1500, 1509, 1509, 1521, 1715, 3031, 3038, 3049, 3082, 3100, 3117, 3124, 3202
Zero-point energy: 73.2 kcal/mol
Entropy at 298.15 K (vibrations below 60 cm^-1 counted as 60): 366.0 J/(mol K)
Rotational constants (GHz): 4.351, 1.084, 0.917